Bond strengths (calculated, gas phase, 298.15 K, some bonds left out, ±0.5 kcal/mol)

**C=CC1NC(=O)NC1=O**

bond	radicals formed	bond dissociation enthalpy (kcal/mol)
N-H	C=CC1NC(=O)[N]C1=O + [H] (hydrogen atom)	119.8
C-H	[CH]=CC1NC(=O)NC1=O + [H] (hydrogen atom)	112.3
C-H	C=[C]C1NC(=O)NC1=O + [H] (hydrogen atom)	110.0
N-H	C=CC1[N]C(=O)NC1=O + [H] (hydrogen atom)	108.0
C-C	[CH]=C (vinyl radical) + O=C1[CH]NC(=O)N1	86.0
C-H	C=C[C]1NC(=O)NC1=O + [H] (hydrogen atom)	73.5

**COC1NC(=O)NC1=O**

bond	radicals formed	bond dissociation enthalpy (kcal/mol)
N-H	COC1[N]C(=O)NC1=O + [H] (hydrogen atom)	110.1
C-H	[CH2]OC1NC(=O)NC1=O + [H] (hydrogen atom)	98.5
C-O	[CH3] (methyl radical) + [O]C1NC(=O)NC1=O	84.8
C-H	CO[C]1NC(=O)NC1=O + [H] (hydrogen atom)	82.9
C-O	C[O] (methoxy radical) + O=C1[CH]NC(=O)N1	72.7

**CSC1NC(=O)NC1=O**

bond	radicals formed	bond dissociation enthalpy (kcal/mol)
N-H	CSC1NC(=O)[N]C1=O + [H] (hydrogen atom)	119.6
N-H	CSC1[N]C(=O)NC1=O + [H] (hydrogen atom)	107.6
C-H	[CH2]SC1NC(=O)NC1=O + [H] (hydrogen atom)	95.9
C-H	CS[C]1NC(=O)NC1=O + [H] (hydrogen atom)	81.2
C-S	[CH3] (methyl radical) + O=C1NC(=O)C([S])N1	76.6
C-S	C[S] + O=C1[CH]NC(=O)N1	58.4

**NCC1NC(=O)NC1=O**

bond	radicals formed	bond dissociation enthalpy (kcal/mol)
N-H	NCC1NC(=O)[N]C1=O + [H] (hydrogen atom)	119.8
N-H	NCC1[N]C(=O)NC1=O + [H] (hydrogen atom)	107.6
N-H	[NH]CC1NC(=O)NC1=O + [H] (hydrogen atom)	100.5
C-H	N[CH]C1NC(=O)NC1=O + [H] (hydrogen atom)	92.3
C-N	[NH2] (amino radical) + [CH2]C1NC(=O)NC1=O	88.2
C-H	NC[C]1NC(=O)NC1=O + [H] (hydrogen atom)	83.0
C-C	[CH2]N + O=C1[CH]NC(=O)N1	70.4

**O=C1NC(=O)C(CF)N1**

bond	radicals formed	bond dissociation enthalpy (kcal/mol)
N-H	O=C1[N]C(=O)C(CF)N1 + [H] (hydrogen atom)	120.3
C-F	[CH2]C1NC(=O)NC1=O + [F] (fluorine atom)	112.6
N-H	O=C1[N]C(CF)C(=O)N1 + [H] (hydrogen atom)	108.2
C-H	O=C1NC(=O)C([CH]F)N1 + [H] (hydrogen atom)	101.2
C-H	O=C1N[C](CF)C(=O)N1 + [H] (hydrogen atom)	84.5
C-C	O=C1[CH]NC(=O)N1 + [CH2]F	77.0

**O=C1NC(=O)C(Cl)N1**

bond	radicals formed	bond dissociation enthalpy (kcal/mol)
N-H	O=C1[N]C(=O)C(Cl)N1 + [H] (hydrogen atom)	120.3
N-H	O=C1[N]C(Cl)C(=O)N1 + [H] (hydrogen atom)	111.4
C-H	O=C1N[C](Cl)C(=O)N1 + [H] (hydrogen atom)	86.0
C-Cl	O=C1[CH]NC(=O)N1 + [Cl] (chlorine atom)	66.8

**O=C1NC(=O)C(F)N1**

bond	radicals formed	bond dissociation enthalpy (kcal/mol)
N-H	O=C1[N]C(=O)C(F)N1 + [H] (hydrogen atom)	120.3
N-H	O=C1[N]C(F)C(=O)N1 + [H] (hydrogen atom)	112.0
C-F	O=C1[CH]NC(=O)N1 + [F] (fluorine atom)	97.5
C-H	O=C1N[C](F)C(=O)N1 + [H] (hydrogen atom)	92.0

**O=CC1NC(=O)NC1=O**

bond	radicals formed	bond dissociation enthalpy (kcal/mol)
N-H	O=CC1NC(=O)[N]C1=O + [H] (hydrogen atom)	120.8
N-H	O=CC1[N]C(=O)NC1=O + [H] (hydrogen atom)	111.1
C-H	O=[C]C1NC(=O)NC1=O + [H] (hydrogen atom)	92.4
C-H	O=C[C]1NC(=O)NC1=O + [H] (hydrogen atom)	76.3
C-C	[CH]=O (formyl radical) + O=C1[CH]NC(=O)N1	67.0